Calculated forces (hartree/bohr, ±0.00018) and positions (bohr), distorted molecules. Atoms in the order of the SMILES, hydrogens last

O=C(O)[C@H]1C(=O)N[C@@H]1C(=O)O:

Energy above the relaxed shape: 0.1513 hartree

| atom | Fx (hartree/bohr) | Fy (hartree/bohr) | Fz (hartree/bohr) | x (bohr) | y (bohr) | z (bohr) |
| --- | --- | --- | --- | --- | --- | --- |
| O1 | 0.0044 | 0.0953 | 0.0708 | 0.373 | -4.790 | -0.288 |
| C2 | -0.0068 | -0.1414 | -0.1168 | 0.599 | -3.102 | 1.600 |
| O3 | -0.0207 | 0.5606 | 0.0084 | 1.045 | -4.202 | 3.755 |
| C4 | -0.0160 | -0.0135 | -0.0177 | 0.540 | -0.344 | 1.156 |
| C5 | 0.0382 | -0.0015 | 0.0650 | 3.088 | 0.881 | 0.406 |
| O6 | -0.0457 | -0.0071 | -0.0342 | 5.093 | 1.221 | 1.562 |
| N7 | 0.0186 | 0.0444 | -0.0852 | 2.147 | 1.468 | -1.816 |
| C8 | -0.0072 | -0.0191 | 0.0839 | -0.353 | 0.569 | -1.740 |
| C9 | -0.0028 | -0.0575 | 0.0221 | -2.372 | 2.532 | -1.612 |
| O10 | 0.0153 | 0.0997 | -0.0266 | -1.945 | 4.614 | -2.074 |
| O11 | 0.0333 | -0.0679 | 0.0087 | -4.601 | 1.702 | -0.805 |
| H12 | 0.0217 | -0.5126 | 0.0201 | 1.115 | -5.590 | 3.883 |
| H13 | -0.0031 | 0.0117 | 0.0185 | -0.555 | 0.616 | 2.532 |
| H14 | 0.0046 | -0.0109 | 0.0142 | 2.758 | 2.711 | -3.179 |
| H15 | 0.0053 | -0.0280 | -0.0243 | -1.023 | -0.968 | -2.779 |
| H16 | -0.0391 | 0.0478 | -0.0070 | -5.858 | 2.861 | -0.994 |

C=C(Br)CO/C=C\CC(C)=O:

Energy above the relaxed shape: 0.1589 hartree

| atom | Fx (hartree/bohr) | Fy (hartree/bohr) | Fz (hartree/bohr) | x (bohr) | y (bohr) | z (bohr) |
| --- | --- | --- | --- | --- | --- | --- |
| C1 | -0.0905 | -0.0508 | -0.1330 | 5.051 | 0.310 | 0.805 |
| C2 | 0.0066 | 0.0390 | 0.0985 | 5.189 | -0.448 | -1.845 |
| Br3 | -0.0132 | -0.0024 | -0.0002 | 8.485 | -0.523 | -3.365 |
| C4 | 0.1511 | 0.0666 | -0.0300 | 2.897 | -0.651 | -3.606 |
| O5 | -0.1183 | -0.0161 | 0.0702 | 0.777 | -0.613 | -2.534 |
| C6 | -0.1053 | 0.0911 | 0.0422 | 0.145 | -2.895 | -1.242 |
| C7 | 0.0252 | -0.0087 | -0.0680 | -2.038 | -2.798 | 0.289 |
| C8 | 0.0017 | -0.0506 | 0.0533 | -3.801 | -0.488 | 0.427 |
| C9 | -0.3218 | 0.0548 | -0.1982 | -2.602 | 1.200 | 2.558 |
| C10 | -0.0914 | 0.0927 | 0.0063 | -4.024 | 3.477 | 2.763 |
| O11 | 0.3534 | -0.0807 | 0.1837 | -0.841 | 0.830 | 3.408 |
| H12 | 0.0187 | 0.0106 | -0.0046 | 3.111 | 0.075 | 1.596 |
| H13 | 0.0681 | 0.0058 | 0.0456 | 6.515 | 0.298 | 1.962 |
| H14 | 0.0119 | -0.0837 | -0.0488 | 3.245 | -2.159 | -4.652 |
| H15 | -0.0302 | 0.0002 | 0.0177 | 3.480 | 0.818 | -5.073 |
| H16 | 0.0423 | -0.0519 | -0.0139 | 1.140 | -4.469 | -1.579 |
| H17 | 0.0110 | 0.0106 | 0.0049 | -2.831 | -4.636 | 0.845 |
| H18 | -0.0027 | -0.0007 | -0.0103 | -3.996 | 0.655 | -1.235 |
| H19 | 0.0287 | 0.0169 | -0.0231 | -5.703 | -1.210 | 1.266 |
| H20 | 0.0132 | -0.0167 | 0.0086 | -3.893 | 4.771 | 1.085 |
| H21 | 0.0114 | -0.0172 | -0.0060 | -3.820 | 4.795 | 4.390 |
| H22 | 0.0302 | -0.0086 | 0.0051 | -6.186 | 3.234 | 2.654 |

COC[C@H](CC(C)C)C(=O)O:

Energy above the relaxed shape: 0.4095 hartree

| atom | Fx (hartree/bohr) | Fy (hartree/bohr) | Fz (hartree/bohr) | x (bohr) | y (bohr) | z (bohr) |
| --- | --- | --- | --- | --- | --- | --- |
| C1 | 0.0666 | -0.0151 | -0.1036 | -1.241 | -4.792 | -4.563 |
| O2 | -0.0184 | 0.0211 | 0.0072 | 1.165 | -4.803 | -3.380 |
| C3 | 0.0656 | -0.2328 | 0.0423 | 1.862 | -2.027 | -2.606 |
| C4 | -0.1200 | 0.1100 | 0.1849 | 0.295 | -1.256 | -0.907 |
| C5 | -0.6598 | 0.2661 | -0.2649 | 1.914 | 1.205 | 0.502 |
| C6 | 0.0452 | -0.1355 | 0.0689 | 0.004 | 2.966 | 2.149 |
| C7 | 0.0269 | 0.0627 | -0.0155 | -2.694 | 3.423 | 1.335 |
| C8 | -0.2420 | 0.1063 | -0.0695 | 1.566 | 5.040 | 3.094 |
| C9 | -0.1378 | -0.0313 | -0.0210 | -0.337 | -2.857 | 1.429 |
| O10 | 0.0546 | 0.0346 | -0.0458 | -2.504 | -3.684 | 2.145 |
| O11 | 0.0981 | -0.0566 | 0.0790 | 1.462 | -3.268 | 2.879 |
| H12 | -0.0479 | 0.0122 | 0.0464 | -2.783 | -4.208 | -3.608 |
| H13 | -0.0082 | -0.0248 | 0.0245 | -1.057 | -3.352 | -6.261 |
| H14 | 0.0017 | 0.0280 | 0.0213 | -1.521 | -6.713 | -5.539 |
| H15 | 0.0429 | 0.0067 | 0.0158 | 3.556 | -2.683 | -1.870 |
| H16 | 0.0209 | 0.1079 | -0.1852 | 2.053 | -1.300 | -4.132 |
| H17 | 0.0081 | -0.0031 | -0.0022 | -1.534 | -0.495 | -1.531 |
| H18 | 0.5506 | -0.2127 | 0.1717 | 3.190 | 0.665 | 0.875 |
| H19 | 0.0388 | -0.0254 | 0.0423 | 1.609 | 2.472 | -1.438 |
| H20 | -0.0034 | 0.0500 | -0.0386 | -0.172 | 1.322 | 3.991 |
| H21 | -0.0100 | -0.0200 | 0.0522 | -2.604 | 4.552 | -0.687 |
| H22 | 0.0083 | -0.0265 | -0.0491 | -3.530 | 4.618 | 3.068 |
| H23 | -0.0174 | -0.0103 | 0.0031 | -3.559 | 1.647 | 0.995 |
| H24 | 0.0259 | -0.0075 | -0.0214 | 0.362 | 6.033 | 4.620 |
| H25 | 0.0004 | -0.0033 | 0.0204 | 1.689 | 6.363 | 1.409 |
| H26 | 0.2112 | -0.0500 | 0.0734 | 3.151 | 4.766 | 3.600 |
| H27 | -0.0009 | 0.0495 | -0.0370 | 1.111 | -4.758 | 4.122 |

C=CC[C@H]1C[C@@H]1/C=C/[C@H]1CO1:

Energy above the relaxed shape: 0.0060 hartree

| atom | Fx (hartree/bohr) | Fy (hartree/bohr) | Fz (hartree/bohr) | x (bohr) | y (bohr) | z (bohr) |
| --- | --- | --- | --- | --- | --- | --- |
| C1 | -0.0002 | 0.0001 | -0.0002 | 0.942 | -4.436 | 6.133 |
| C2 | -0.0001 | -0.0006 | 0.0000 | -0.081 | -2.396 | 5.070 |
| C3 | 0.0003 | 0.0006 | 0.0004 | -2.438 | -2.416 | 3.503 |
| C4 | -0.0012 | -0.0005 | 0.0009 | -1.955 | -1.455 | 0.862 |
| C5 | -0.0438 | 0.0044 | 0.0226 | -4.057 | -0.260 | -0.625 |
| C6 | -0.0014 | 0.0013 | 0.0008 | -1.915 | 1.337 | 0.393 |
| C7 | 0.0003 | 0.0000 | -0.0006 | -0.111 | 2.535 | -1.375 |
| C8 | -0.0002 | -0.0002 | 0.0003 | 2.096 | 1.541 | -2.082 |
| C9 | -0.0003 | 0.0001 | 0.0001 | 3.823 | 2.775 | -3.902 |
| C10 | 0.0004 | 0.0003 | 0.0002 | 3.206 | 2.967 | -6.600 |
| O11 | 0.0002 | -0.0002 | -0.0002 | 3.008 | 5.110 | -4.969 |
| H12 | 0.0002 | 0.0003 | 0.0000 | 0.072 | -6.278 | 5.937 |
| H13 | 0.0000 | -0.0001 | 0.0001 | 2.663 | -4.320 | 7.224 |
| H14 | 0.0001 | 0.0001 | 0.0001 | 0.842 | -0.577 | 5.288 |
| H15 | 0.0000 | -0.0002 | -0.0001 | -3.218 | -4.324 | 3.440 |
| H16 | 0.0002 | -0.0001 | -0.0003 | -3.868 | -1.207 | 4.383 |
| H17 | -0.0003 | -0.0002 | -0.0001 | -0.623 | -2.567 | -0.222 |
| H18 | 0.0477 | -0.0047 | -0.0239 | -6.066 | -0.074 | 0.362 |
| H19 | -0.0017 | 0.0001 | 0.0002 | -4.097 | -0.578 | -2.640 |
| H20 | 0.0003 | -0.0003 | -0.0002 | -2.428 | 2.501 | 2.001 |
| H21 | 0.0000 | -0.0001 | 0.0002 | -0.636 | 4.359 | -2.150 |
| H22 | -0.0001 | 0.0002 | -0.0002 | 2.730 | -0.250 | -1.311 |
| H23 | 0.0001 | 0.0000 | 0.0000 | 5.812 | 2.746 | -3.405 |
| H24 | -0.0003 | -0.0001 | 0.0000 | 1.416 | 2.210 | -7.238 |
| H25 | -0.0001 | 0.0000 | -0.0001 | 4.709 | 3.072 | -7.983 |

COCCc1cccc(OC(F)(F)F)c1:

Energy above the relaxed shape: 0.2475 hartree

| atom | Fx (hartree/bohr) | Fy (hartree/bohr) | Fz (hartree/bohr) | x (bohr) | y (bohr) | z (bohr) |
| --- | --- | --- | --- | --- | --- | --- |
| C1 | -0.0127 | 0.0393 | 0.0268 | -4.159 | 4.096 | -2.740 |
| O2 | 0.0103 | -0.0554 | -0.0042 | -2.542 | 2.143 | -3.023 |
| C3 | 0.0887 | 0.0599 | -0.1524 | -3.871 | -0.459 | -2.729 |
| C4 | -0.0785 | -0.0694 | -0.0232 | -1.440 | -2.224 | -3.017 |
| C5 | 0.0319 | 0.0863 | -0.0589 | 0.054 | -2.310 | -0.656 |
| C6 | 0.0280 | -0.0602 | 0.0238 | -0.465 | -4.019 | 1.151 |
| C7 | -0.0699 | -0.0619 | 0.0690 | 1.409 | -4.227 | 2.994 |
| C8 | -0.0122 | -0.2854 | 0.2914 | 3.131 | -2.324 | 3.339 |
| C9 | 0.0723 | 0.3664 | -0.3222 | 3.270 | -0.757 | 1.873 |
| O10 | -0.0114 | 0.0404 | 0.0389 | 5.345 | 1.105 | 1.972 |
| C11 | -0.0326 | -0.1193 | 0.0552 | 4.712 | 3.511 | 2.977 |
| F12 | 0.0122 | 0.0242 | -0.0057 | 2.712 | 4.444 | 1.904 |
| F13 | 0.0300 | 0.0135 | -0.0649 | 3.717 | 3.094 | 5.752 |
| F14 | 0.0023 | 0.0321 | -0.0033 | 6.763 | 4.736 | 3.119 |
| C15 | -0.0868 | -0.1979 | 0.1411 | 2.044 | -0.299 | -0.456 |
| H16 | -0.0049 | -0.0085 | -0.0140 | -5.607 | 4.394 | -4.151 |
| H17 | -0.0082 | 0.0135 | 0.0065 | -5.126 | 3.761 | -0.955 |
| H18 | -0.0048 | -0.0171 | 0.0025 | -3.104 | 5.928 | -2.653 |
| H19 | -0.0334 | -0.0092 | 0.0570 | -4.851 | -0.425 | -1.100 |
| H20 | 0.0157 | -0.0190 | 0.0540 | -5.034 | -0.335 | -4.695 |
| H21 | -0.0169 | 0.0247 | 0.0261 | -0.331 | -2.314 | -4.864 |
| H22 | 0.0288 | 0.0389 | 0.0134 | -2.552 | -4.247 | -3.310 |
| H23 | 0.0062 | 0.0246 | 0.0035 | -1.735 | -5.681 | 0.837 |
| H24 | 0.0193 | 0.0392 | -0.0489 | 0.991 | -5.741 | 4.705 |
| H25 | 0.0036 | -0.0002 | -0.0076 | 4.201 | -2.316 | 5.092 |
| H26 | 0.0229 | 0.1006 | -0.1035 | 2.134 | 0.807 | -1.838 |

C=C(Br)/C=C\[C@H]1CO1:

Energy above the relaxed shape: 0.0117 hartree

| atom | Fx (hartree/bohr) | Fy (hartree/bohr) | Fz (hartree/bohr) | x (bohr) | y (bohr) | z (bohr) |
| --- | --- | --- | --- | --- | --- | --- |
| C1 | 0.0281 | -0.0218 | -0.0474 | -1.691 | 3.030 | 2.251 |
| C2 | -0.0259 | 0.0132 | 0.0099 | 0.755 | 2.379 | 2.571 |
| Br3 | 0.0037 | -0.0019 | -0.0019 | 2.157 | 3.108 | 5.815 |
| C4 | 0.0195 | -0.0020 | 0.0053 | 2.470 | 1.273 | 0.746 |
| C5 | 0.0016 | 0.0275 | 0.0025 | 1.925 | -0.722 | -0.733 |
| C6 | 0.0272 | -0.0298 | -0.0257 | -0.517 | -1.992 | -0.849 |
| C7 | 0.0014 | -0.0238 | 0.0569 | -1.592 | -2.774 | -3.285 |
| O8 | -0.0221 | 0.0255 | -0.0090 | -0.182 | -4.625 | -1.727 |
| H9 | 0.0055 | 0.0018 | 0.0151 | -2.518 | 2.764 | 0.344 |
| H10 | -0.0170 | 0.0130 | 0.0261 | -2.798 | 3.869 | 3.627 |
| H11 | -0.0157 | -0.0079 | -0.0039 | 4.414 | 2.063 | 0.798 |
| H12 | 0.0025 | -0.0077 | -0.0052 | 3.364 | -1.301 | -2.034 |
| H13 | -0.0194 | 0.0045 | 0.0199 | -1.674 | -1.874 | 0.746 |
| H14 | 0.0214 | 0.0135 | -0.0406 | -0.667 | -2.334 | -4.921 |
| H15 | -0.0107 | -0.0041 | -0.0021 | -3.583 | -3.067 | -3.359 |

C=C[C@H](C#N)C[C@H](C=C)C(C)(C)C:

Energy above the relaxed shape: 0.0128 hartree

| atom | Fx (hartree/bohr) | Fy (hartree/bohr) | Fz (hartree/bohr) | x (bohr) | y (bohr) | z (bohr) |
| --- | --- | --- | --- | --- | --- | --- |
| C1 | -0.0001 | -0.0009 | 0.0002 | 5.172 | 6.635 | -0.563 |
| C2 | 0.0003 | 0.0007 | 0.0002 | 4.853 | 4.170 | -0.185 |
| C3 | -0.0001 | 0.0001 | -0.0003 | 2.903 | 2.516 | -1.445 |
| C4 | 0.0007 | -0.0011 | 0.0014 | 1.505 | 3.945 | -3.364 |
| N5 | -0.0007 | 0.0009 | -0.0013 | 0.404 | 5.163 | -4.803 |
| C6 | -0.0010 | 0.0010 | -0.0029 | 1.104 | 1.355 | 0.536 |
| C7 | 0.0201 | -0.0142 | 0.0151 | -0.111 | -1.146 | -0.295 |
| C8 | -0.0811 | 0.0894 | 0.0166 | -1.177 | -1.033 | -2.825 |
| C9 | 0.0265 | -0.0400 | -0.0368 | -0.681 | -2.263 | -4.856 |
| C10 | -0.0013 | -0.0007 | -0.0010 | -1.949 | -2.240 | 1.721 |
| C11 | -0.0002 | -0.0001 | 0.0000 | -4.336 | -0.635 | 1.990 |
| C12 | -0.0002 | 0.0001 | 0.0005 | -2.706 | -4.911 | 0.923 |
| C13 | 0.0002 | 0.0005 | -0.0004 | -0.629 | -2.407 | 4.286 |
| H14 | 0.0000 | 0.0000 | -0.0001 | 6.609 | 7.661 | 0.459 |
| H15 | -0.0001 | 0.0002 | -0.0001 | 4.020 | 7.672 | -1.894 |
| H16 | 0.0000 | 0.0000 | -0.0001 | 6.037 | 3.181 | 1.163 |
| H17 | 0.0001 | 0.0000 | 0.0001 | 3.874 | 0.974 | -2.422 |
| H18 | -0.0003 | 0.0001 | -0.0001 | -0.327 | 2.758 | 1.016 |
| H19 | -0.0003 | -0.0006 | 0.0001 | 2.217 | 1.025 | 2.234 |
| H20 | 0.0039 | -0.0014 | 0.0070 | 1.426 | -2.526 | -0.484 |
| H21 | 0.0331 | -0.0327 | 0.0058 | -2.769 | 0.548 | -3.049 |
| H22 | 0.0019 | -0.0037 | -0.0060 | 0.770 | -3.702 | -4.733 |
| H23 | -0.0014 | 0.0023 | 0.0028 | -1.582 | -1.988 | -6.666 |
| H24 | 0.0000 | 0.0002 | -0.0001 | -3.905 | 1.304 | 2.534 |
| H25 | 0.0001 | -0.0001 | 0.0001 | -5.543 | -1.436 | 3.457 |
| H26 | 0.0001 | 0.0002 | -0.0002 | -5.423 | -0.594 | 0.243 |
| H27 | 0.0001 | 0.0001 | -0.0002 | -1.049 | -6.132 | 0.779 |
| H28 | 0.0001 | 0.0001 | -0.0003 | -3.980 | -5.732 | 2.322 |
| H29 | -0.0001 | -0.0001 | 0.0001 | -3.660 | -4.909 | -0.900 |
| H30 | -0.0001 | 0.0000 | 0.0001 | -0.261 | -0.549 | 5.094 |
| H31 | -0.0002 | 0.0000 | -0.0001 | -1.820 | -3.435 | 5.617 |
| H32 | 0.0002 | 0.0000 | -0.0001 | 1.164 | -3.416 | 4.133 |

C/C(O)=C/C#N:

Energy above the relaxed shape: 0.0047 hartree

| atom | Fx (hartree/bohr) | Fy (hartree/bohr) | Fz (hartree/bohr) | x (bohr) | y (bohr) | z (bohr) |
| --- | --- | --- | --- | --- | --- | --- |
| C1 | 0.0113 | -0.0177 | -0.0187 | 1.437 | -0.140 | -2.687 |
| C2 | -0.0261 | 0.0020 | -0.0268 | 0.514 | -0.023 | -0.067 |
| O3 | 0.0301 | 0.0016 | 0.0381 | 2.306 | 0.048 | 1.598 |
| C4 | -0.0046 | 0.0040 | -0.0159 | -1.947 | -0.013 | 0.528 |
| C5 | -0.0148 | 0.0003 | 0.0330 | -2.603 | 0.219 | 3.059 |
| N6 | 0.0044 | -0.0006 | -0.0098 | -3.059 | 0.402 | 5.208 |
| H7 | -0.0035 | 0.0112 | -0.0007 | 2.582 | -1.892 | -2.852 |
| H8 | -0.0034 | -0.0026 | 0.0026 | 2.674 | 1.452 | -3.151 |
| H9 | 0.0037 | 0.0042 | 0.0092 | -0.077 | -0.302 | -4.101 |
| H10 | 0.0041 | -0.0004 | -0.0100 | 1.614 | 0.136 | 3.310 |
| H11 | -0.0012 | -0.0020 | -0.0011 | -3.379 | 0.047 | -0.908 |